## Calculated enthalpies of homolysis (gas phase, 298.15 K, machine-learned potential, ±2 kJ/mol)

### CC(CCC(C)(C)C)C(C)(C)C

| bond | radicals formed | enthalpy of homolysis (kJ/mol) |
| --- | --- | --- |
| C-C | C[CH]CCC(C)(C)C + tert-butyl radical (C[C](C)C) | 343 |
| C-C | C[C](C)C(C)CCC(C)(C)C + methyl radical ([CH3]) | 354 |
| C-C | C[CH]C(C)(C)C + [CH2]CC(C)(C)C | 355 |
| C-C | [CH2]CC(C)C(C)(C)C + tert-butyl radical (C[C](C)C) | 357 |
| C-C | methyl radical ([CH3]) + CC(C)(C)[CH]CCC(C)(C)C | 360 |
| C-C | C[C](C)CCC(C)C(C)(C)C + methyl radical ([CH3]) | 364 |
| C-C | [CH2]C(C)C(C)(C)C + [CH2]C(C)(C)C | 366 |
| C-H | C[C](CCC(C)(C)C)C(C)(C)C + hydrogen atom ([H]) | 402 |
| C-H | CC([CH]CC(C)(C)C)C(C)(C)C + hydrogen atom ([H]) | 404 |
| C-H | CC(C[CH]C(C)(C)C)C(C)(C)C + hydrogen atom ([H]) | 411 |
| C-H | [CH2]C(CCC(C)(C)C)C(C)(C)C + hydrogen atom ([H]) | 419 |
| C-H | [CH2]C(C)(C)C(C)CCC(C)(C)C + hydrogen atom ([H]) | 424 |
| C-H | [CH2]C(C)(C)CCC(C)C(C)(C)C + hydrogen atom ([H]) | 427 |

### CC(CCC(C)(C)C)C(N)=O

| bond | radicals formed | enthalpy of homolysis (kJ/mol) |
| --- | --- | --- |
| C-C | C[CH]C(N)=O + [CH2]CC(C)(C)C | 344 |
| C-C | methyl radical ([CH3]) + CC(C)(C)CC[CH]C(N)=O | 350 |
| C-C | C[CH]CCC(C)(C)C + N[C]=O | 361 |
| C-C | [CH2]CC(C)C(N)=O + tert-butyl radical (C[C](C)C) | 361 |
| C-C | C[C](C)CCC(C)C(N)=O + methyl radical ([CH3]) | 366 |
| C-C | [CH2]C(C)C(N)=O + [CH2]C(C)(C)C | 377 |
| C-H | C[C](CCC(C)(C)C)C(N)=O + hydrogen atom ([H]) | 384 |
| C-H | CC([CH]CC(C)(C)C)C(N)=O + hydrogen atom ([H]) | 412 |
| C-N | CC([C]=O)CCC(C)(C)C + amino radical ([NH2]) | 414 |
| C-H | CC(C[CH]C(C)(C)C)C(N)=O + hydrogen atom ([H]) | 414 |
| C-H | [CH2]C(C)(C)CCC(C)C(N)=O + hydrogen atom ([H]) | 426 |
| C-H | [CH2]C(CCC(C)(C)C)C(N)=O + hydrogen atom ([H]) | 427 |
| N-H | CC(CCC(C)(C)C)C([NH])=O + hydrogen atom ([H]) | 470 |

### CC(CCC(C)(C)C)Cc1ccccc1

| bond | radicals formed | enthalpy of homolysis (kJ/mol) |
| --- | --- | --- |
| C-C | C[CH]CCC(C)(C)C + benzyl radical ([CH2]c1ccccc1) | 318 |
| C-C | [CH2]CC(C)Cc1ccccc1 + tert-butyl radical (C[C](C)C) | 356 |
| C-C | C[C](C)CCC(C)Cc1ccccc1 + methyl radical ([CH3]) | 360 |
| C-C | C[CH]Cc1ccccc1 + [CH2]CC(C)(C)C | 365 |
| C-H | CC([CH]c1ccccc1)CCC(C)(C)C + hydrogen atom ([H]) | 367 |
| C-C | methyl radical ([CH3]) + CC(C)(C)CC[CH]Cc1ccccc1 | 368 |
| C-C | [CH2]C(C)Cc1ccccc1 + [CH2]C(C)(C)C | 370 |
| C-H | C[C](CCC(C)(C)C)Cc1ccccc1 + hydrogen atom ([H]) | 402 |
| C-H | CC([CH]CC(C)(C)C)Cc1ccccc1 + hydrogen atom ([H]) | 411 |
| C-H | CC(C[CH]C(C)(C)C)Cc1ccccc1 + hydrogen atom ([H]) | 412 |
| C-H | [CH2]C(CCC(C)(C)C)Cc1ccccc1 + hydrogen atom ([H]) | 424 |
| C-H | [CH2]C(C)(C)CCC(C)Cc1ccccc1 + hydrogen atom ([H]) | 427 |
| C-C | [CH2]C(C)CCC(C)(C)C + phenyl radical ([c]1ccccc1) | 432 |
| C-H | CC(CCC(C)(C)C)Cc1[c]cccc1 + hydrogen atom ([H]) | 468 |
| C-H | CC(CCC(C)(C)C)Cc1c[c]ccc1 + hydrogen atom ([H]) | 469 |
| C-H | CC(CCC(C)(C)C)Cc1cc[c]cc1 + hydrogen atom ([H]) | 472 |

### CC(CCC(C)(C)C)N(C)C

| bond | radicals formed | enthalpy of homolysis (kJ/mol) |
| --- | --- | --- |
| C-N | C[N]C(C)CCC(C)(C)C + methyl radical ([CH3]) | 319 |
| C-N | C[CH]CCC(C)(C)C + C[N]C | 323 |
| C-C | C[CH]N(C)C + [CH2]CC(C)(C)C | 333 |
| C-C | methyl radical ([CH3]) + CN(C)[CH]CCC(C)(C)C | 338 |
| C-C | [CH2]CC(C)N(C)C + tert-butyl radical (C[C](C)C) | 358 |
| C-C | C[C](C)CCC(C)N(C)C + methyl radical ([CH3]) | 363 |
| C-C | [CH2]C(C)N(C)C + [CH2]C(C)(C)C | 371 |
| C-H | [CH2]N(C)C(C)CCC(C)(C)C + hydrogen atom ([H]) | 380 |
| C-H | C[C](CCC(C)(C)C)N(C)C + hydrogen atom ([H]) | 383 |
| C-H | CC([CH]CC(C)(C)C)N(C)C + hydrogen atom ([H]) | 409 |
| C-H | CC(C[CH]C(C)(C)C)N(C)C + hydrogen atom ([H]) | 415 |
| C-H | [CH2]C(CCC(C)(C)C)N(C)C + hydrogen atom ([H]) | 425 |
| C-H | [CH2]C(C)(C)CCC(C)N(C)C + hydrogen atom ([H]) | 426 |